Computed isomers (gas phase, 298.15 K)

C13H14BrF3O (±0.8 kcal/mol)

isomer: relative enthalpy (kcal/mol)
CCO[C@@H]1CCCc2cc(C(F)(F)F)cc(Br)c21: 8.0
CC(=O)C[C@@H](Br)CCc1ccc(C(F)(F)F)cc1: 0.0

C17H22N4O2 (±0.3 kcal/mol)

c1cnc(Oc2cc(NC[C@@]34CCCC[C@H]3CCC4)no2)cn1: 1.3
c1cnc(Oc2cc(NC[C@@]34CCCC[C@@H]3CCC4)no2)cn1: 0.0

C7H9BO3 (±0.2 kcal/mol)

OB(O)[C@@H]1C[C@@H]1c1ccco1: 0.0
OB(O)[C@@H]1C[C@H]1c1ccco1: 0.1